Acidities of C=CCCC(C)C#N, computed (isolated molecules, 298.15 K, ±0.5 kcal/mol)

ion formed: atom; deprotonation enthalpy (kcal/mol)
C=CCC[C-](C)C#N: C; 375.4